## Conformers of O=P(O)(O)Oc1cccc(C(F)F)c1 (computed, isolated molecules, atoms numbered as in the SMILES, hydrogens last, machine-learned potential, ±0.4 kJ/mol)

conformer,shape,ΔE (kJ/mol)
1,O1-P2-O3-H15 18°; O1-P2-O4-H16 14°; O1-P2-O5-C6 62°; P2-O5-C6-C7 -57°; C9-C10-C11-F12 40°,0.00
2,O1-P2-O3-H15 22°; O1-P2-O4-H16 19°; O1-P2-O5-C6 58°; P2-O5-C6-C7 118°; C9-C10-C11-F12 20°,0.03
3,O1-P2-O3-H15 20°; O1-P2-O4-H16 20°; O1-P2-O5-C6 61°; P2-O5-C6-C7 -50°; C9-C10-C11-F12 155°,0.04
4,O1-P2-O3-H15 -20°; O1-P2-O4-H16 -16°; O1-P2-O5-C6 -62°; P2-O5-C6-C7 55°; C9-C10-C11-F12 151°,0.05